Distorted molecules, calculated positions (Å) and forces (eV/Å, ±0.009). Atoms in the order of the SMILES, hydrogens last

# C[Si](C)(C)N(C(=O)O)C(F)F

Energy above the relaxed shape: 8.183 eV

22
positions, forces
C -0.374 -2.066 0.267 3.346 -6.460 -0.663
Si 0.377 -0.495 0.502 -0.191 4.635 -1.564
C -0.224 0.275 2.021 0.450 1.779 4.123
C 2.312 -0.237 0.372 -8.501 -23.533 -7.052
N -0.377 0.651 -0.763 0.190 0.688 0.817
C -1.816 0.899 -0.895 8.340 3.344 -6.722
O -2.093 1.592 -1.884 -2.385 -0.644 2.137
O -2.397 0.166 -0.109 -7.237 -2.782 4.252
C 0.516 1.371 -1.798 -9.108 9.843 11.586
F 0.921 0.559 -2.447 9.795 -13.156 -10.211
F 1.444 2.191 -1.115 -0.531 -1.160 -1.066
H -1.425 -2.363 0.290 0.310 0.551 0.265
H 0.095 -2.591 -0.748 -1.254 1.423 2.229
H 0.290 -2.858 1.110 -2.131 2.162 -2.091
H -1.262 0.286 2.390 -0.002 -0.232 -1.031
H 0.121 1.354 2.315 -0.303 -1.728 -1.197
H 0.218 -0.277 2.885 0.136 -0.014 -0.372
H 2.465 -0.848 -0.691 0.330 2.346 2.451
H 2.509 0.536 0.520 5.866 20.962 3.219
H 2.601 -0.950 1.075 1.115 -0.891 1.354
H -3.432 0.275 -0.087 2.922 -0.097 -0.429
H -0.145 1.878 -2.417 -1.157 2.962 -0.035

# FC(F)(F)c1ccc(/C=N\CS)cc1

Energy above the relaxed shape: 2.752 eV

22
positions, forces
F -1.119 0.942 4.118 -1.928 4.152 3.217
C -0.463 0.051 3.614 3.121 -5.938 -4.949
F 0.889 -0.035 4.071 -2.848 0.363 -0.223
F -1.094 -1.153 3.890 1.069 0.798 0.558
C -0.477 0.172 2.045 1.668 3.777 1.811
C -0.264 -0.906 1.190 -1.427 -0.451 1.711
C -0.342 -0.749 -0.141 1.136 -0.410 -1.759
C -0.315 0.557 -0.681 -0.917 -1.912 -0.780
C -0.351 0.699 -2.110 -0.465 2.393 -3.955
N 0.434 0.224 -3.045 -2.162 0.857 2.237
C 1.453 -0.669 -2.591 1.280 0.782 -6.355
S 1.028 -2.327 -3.095 0.361 -1.577 2.414
C -0.531 1.647 0.063 1.101 -1.662 7.083
C -0.469 1.544 1.601 -0.053 -7.960 -7.506
H -0.342 -1.872 1.642 0.286 -0.509 0.054
H -0.324 -1.629 -0.832 -0.018 0.952 0.728
H -1.098 1.524 -2.516 1.355 -1.770 0.841
H 1.731 -0.636 -1.627 0.870 -0.053 3.445
H 2.308 -0.341 -3.305 -0.749 -0.745 1.671
H 0.755 -2.128 -4.321 -0.349 0.709 -1.891
H -0.627 2.593 -0.233 -0.344 3.434 -1.920
H -0.665 2.319 2.132 -0.986 4.773 3.569

# CC(=O)Nc1cccnc1OO

Energy above the relaxed shape: 4.309 eV

20
positions, forces
C -2.650 2.288 -0.290 4.963 4.975 -0.387
C -2.045 1.064 0.207 5.924 4.204 -5.709
O -2.557 0.369 0.914 -4.315 -6.219 6.140
N -0.696 0.839 -0.299 -2.898 0.214 1.140
C 0.126 -0.178 0.005 0.829 -5.614 2.563
C -0.190 -1.368 0.866 -6.194 7.958 -1.292
C 0.667 -2.228 1.189 7.280 -9.545 1.363
C 1.957 -2.240 0.480 -1.842 -0.630 2.306
N 2.305 -1.228 -0.255 1.063 -0.272 -0.986
C 1.439 -0.299 -0.515 -5.551 -6.031 6.244
O 1.673 0.675 -1.140 3.422 9.789 -7.059
O 2.958 0.569 -1.801 -1.586 4.864 -2.883
H -2.275 3.236 0.412 -1.265 -2.513 -1.395
H -2.227 2.647 -1.278 -0.530 -0.724 0.889
H -3.649 2.244 -0.357 -3.516 -0.147 0.104
H -0.354 1.546 -0.864 0.859 1.330 -1.229
H -1.153 -1.306 1.406 0.521 -0.233 -0.694
H 0.494 -3.350 1.861 0.138 3.917 -1.916
H 2.715 -2.997 0.584 -0.160 -0.293 0.330
H 3.171 -0.153 -1.335 2.859 -5.032 2.473

# BrC/N=C\[C@@H]1CO1

Energy above the relaxed shape: 5.129 eV

13
positions, forces
Br 1.110 -0.640 2.237 0.097 -0.004 0.479
C 1.225 1.092 1.391 2.963 -3.270 -3.171
N 1.655 0.873 -0.083 -8.031 -1.659 -0.632
C 0.448 0.398 -0.700 9.248 0.392 -4.844
C -0.781 -0.156 -0.331 1.624 1.744 2.097
C -1.415 -1.300 -0.895 9.900 -15.617 2.051
O -1.674 -0.285 -1.353 -7.396 16.084 -8.087
H 2.094 1.555 1.621 2.117 1.528 2.304
H 0.375 1.592 1.567 -2.948 1.795 0.377
H 0.752 0.170 -2.008 -1.244 0.740 3.913
H -1.091 0.229 0.567 -1.710 0.569 2.012
H -1.967 -1.874 -0.288 -2.568 -2.216 1.981
H -0.552 -1.859 -1.553 -2.052 -0.087 1.519

# CC(=O)CC(O)(O)[SiH3]

Energy above the relaxed shape: 2.967 eV

18
positions, forces
C -0.200 0.657 2.663 0.353 -0.191 -3.905
C -0.213 1.185 1.158 1.425 1.650 -1.425
O -0.793 2.210 0.675 0.921 -2.944 2.323
C 0.736 0.458 0.149 -6.826 -9.862 4.326
C -0.274 -0.326 -0.981 1.426 3.889 2.564
O -0.948 0.783 -1.594 -0.900 0.288 1.022
O -1.141 -1.120 -0.115 4.646 1.322 1.519
Si 0.765 -1.338 -2.231 -0.605 -1.759 2.851
H 0.791 0.662 3.093 0.122 0.079 -0.138
H -0.582 -0.348 2.545 0.045 -0.355 0.287
H -0.881 1.255 3.128 -1.656 1.467 1.834
H 1.227 -0.624 0.658 -1.131 3.347 -0.909
H 1.449 0.966 -0.180 5.722 4.646 -3.228
H -1.174 1.552 -0.898 1.011 -2.458 -1.590
H -1.835 -1.191 -0.658 -4.610 -0.853 -2.789
H 1.653 -0.447 -2.891 0.520 0.450 -0.802
H -0.311 -2.090 -2.932 0.576 0.062 -0.376
H 1.606 -2.339 -1.221 -1.037 1.224 -1.563

# CC(=O)C[C@@H]1CC[C@H](C=O)C1=O

Energy above the relaxed shape: 3.620 eV

24
positions, forces
C 2.812 1.334 -1.268 1.445 -5.982 3.116
C 1.466 0.672 -0.572 5.181 -1.467 -4.674
O 1.408 0.750 0.579 -1.691 0.511 4.661
C 0.741 -0.332 -1.477 -1.373 4.290 -0.393
C -0.573 -0.745 -0.773 4.535 2.338 -0.419
C -1.446 0.401 -0.520 -2.196 2.888 3.338
C -2.331 -0.203 0.706 2.248 1.531 -1.436
C -1.211 -0.877 1.494 -4.648 -2.993 1.259
C -0.615 0.012 2.489 4.769 -2.694 1.049
O -0.950 1.034 2.948 -2.134 2.717 0.495
C -0.230 -1.475 0.507 -5.392 6.487 -0.042
O 0.627 -2.153 0.789 5.609 -5.032 0.975
H 3.446 0.495 -1.850 -1.666 1.900 1.205
H 3.444 1.766 -0.480 -0.467 -0.041 -0.390
H 2.386 1.960 -1.867 -1.570 4.197 -4.034
H 1.398 -1.125 -1.699 0.802 -0.855 -0.299
H 0.589 0.378 -2.425 -0.128 -2.098 1.472
H -0.802 -1.509 -1.344 -2.822 -3.448 -3.244
H -2.182 0.855 -1.206 0.780 -0.856 -0.512
H -0.904 1.379 -0.054 -0.771 -2.518 -1.172
H -3.023 -0.822 0.199 -0.713 -1.151 0.034
H -2.853 0.569 1.236 -0.110 0.283 0.397
H -1.734 -1.808 2.077 1.583 1.993 -0.802
H 0.418 -0.378 2.868 -1.268 -0.002 -0.585